**Molecules heated until they break, 1.5 ps at each temperature, calculated**

SMILES	first breaks at (K)	bonds broken	pieces
N#CP1(C#N)=NP(C#N)(C#N)=NP(C#N)(C#N)=N1	none up to 4000	none	C6N9P3
B/C=C/C(F)(F)[SiH](C(F)(F)/C=C/B)[Si](C(F)(F)/C=C/B)(C(F)(F)/C=C/B)C(F)(F)/C=C/B	3200	B–C, B–H, C–C, 2 C–F, C–H, 3 C–Si and Si–Si	C6H5BF3, C3H6BF3Si, C3H4BF2Si, C2H3B, BH3 and CF2
C=CC(C)(C)[SiH2]C12CC(NO)(C1)C2	3200	C–C, C–Si and N–O	C5H9NSi, C5H9 and HO
CC(C)(C)c1cc2ccc3c(C#CS)cc(C(C)(C)C4CCCCC4)c4ccc(c1Br)c2c34	3200	2 C–C	C24H19BrS, C6H11 and CH3
Fc1ccc(P[Si](Pc2ccc(F)cc2)(Pc2ccc(F)cc2)Pc2ccc(F)cc2)cc1	3200	C–P, P–H and P–Si	C18H14F3P3Si, C6H5FP and H
CNN[SiH]1O[Si](NNC)(NNC)O[Si](NNC)(NNC)O1	4000	3 C–H, C–N, N–H, 2 N–N and 2 N–Si	CH9N4O3Si3, CH6N2, CH3N, H2N2, CH3 and 3 other small pieces
C=C/N=N/OOS(=O)(=O)C12CC(P)(C1)C2	1800	C–H, C–N and O–O	C5H9O3PS, C2H2 and N2O (nitrous oxide)
CC(C)(C)OC12c3ccc(C=CN=[N+]=[N-])cc3C(c3cc(SSc4ccccc4)ccc31)c1ccc(S)cc12	3200	C–H, C–O and N=N	C28H19NOS3, C4H8 and N2
O=CONN[SiH]1O[SiH2]O[SiH](NNOC=O)O1	1800	N–O	CH9N4O5Si3 and CHO2
CC(C)(SC(=O)F)C1COC(C(C)(C)SC(=O)F)COC(C(C)(C)SC(=O)F)CO1	4000	5 C–C, C–F, C–H, C–O and 2 C–S	C8H11O3, C4H6FOS, CHFOS, 3 CH3, CS and 2 other small pieces
C[SiH2]C#C[SiH2]C#C[SiH2]C	none up to 4000	none	C6H12Si3
c1ccc([PH]2=NP(c3ccccc3)(c3ccccc3)=NP(c3ccccc3)(c3ccccc3)=N2)cc1	none up to 4000	none	C30H26N3P3
O=C(O)C12CC([PH]3=N[PH](SSC4CCCCC4)=N[PH2]=N3)(C1)C2	4000	4 C–C, 2 C–H, C–P, C–S, 2 N–P, O–H, P–H and P–S	C6H6O2, C4H6, P2H3N2, C2H3, HS2 and 4 other small pieces
COCC(C)(C)C=Cc1ccsc1C=CC(C)(C)COC	3200	C–C	C16H23OS and C2H5O
C(=CC1COCCOC(C=C[SiH2]OOC2CCCCC2)CO1)[SiH2]OOC1CCCCC1	3200	4 C–C, C–O, C–Si, 2 O–O and Si–H	C14H25O5Si, C2H3O, 2 C2H4 (ethylene), C2H2 and SiH2O
O=C(NS)C(=O)C1CC12CC2C(=O)C(=O)NS	3200	5 C–C and C–N	C6H6O, CH2NOS, H2NS and 2 CO (carbon monoxide)
CC(C)(C)[Si](C=CF)(SC=O)[Si](Br)([SiH2]NNF)SS/C=C/C(F)(F)NO	1000	F–N and N–Si	C10H18BrF4NO2S3Si3 and H2N2
O=C(c1ccc(Br)cc1)c1ccc2c(c1)C1c3ccccc3C2(C(=O)c2ccc(Br)cc2)c2ccccc21	4000	2 C–C	C28H16Br2O2 and C6H4
CO[SiH2][SiH](C1CC1)C12CC(C1)C2	3200	2 C–C, C–H and C–Si	C4H12OSi2 and C5H6
Nc1ccc(C23CC(C=CC4COCCOCCO4)(C2)C3)cc1	3200	2 C–C and C–H	C19H24NO3 and H

---

| SMILES | first breaks at (K) | bonds broken | pieces |
| --- | --- | --- | --- |
| O=C(NC12CC3CC(CC(NO)(C3)C1)C2)OCC1CC1 | 3200 | C–C and N–O | C15H23N2O2 and HO |
| CC(C)(C)[SiH2][SiH2]C(=O)C(=O)[SiH2]C1CC1 | 2500 | C–C and 2 C–Si | C4H13Si2, C3H7Si and 2 CO |
| N#CNC(=O)C#CC12CC(C#CC(=O)NC#N)(C1)C2 | 4000 | 3 C–C and C–N | C11H7N2O, CHN2 and CO (carbon monoxide) |
| CC(C)(/C=C/C(=O)O)[Si](NNC=O)(C(F)(F)[SiH2]C(=O)F)C(F)(F)C1CC1 | 2500 | C–F and C–Si | C12H19F4N2O3Si2 and CFO |
| [N-]=[N+]=NOC(=O)[SiH](C(=O)ON=[N+]=[N-])[Si](C(=O)ON=[N+]=[N-])(C(=O)ON=[N+]=[N-])C(=O)ON=[N+]=[N-] | 1800 | 2 C–O, 3 C–Si, N=N and 3 N–O | C2HN6O5Si2, 2 N3, CO2 (carbon dioxide), 2 CO, NO and N2 (nitrogen) |
| COC1CC12CC2C(=O)C(=O)C(=O)OO | 3200 | 5 C–C, C–H, C–O and O–O | C6H9O, CO2, 2 CO and HO |
| COC#CNc1c(C(F)(F)NNNNS)csc1C#N | 2500 | 2 N–N | C9H6F2N3OS, H2N2 and H2NS |
| ClSNNN=Nc1cc2ccc3ccc(N=NNNSCl)c4ccc(c1N=NNNSCl)c2c34 | 1800 | N–N | C16H11Cl2N10S2 and H2N2SCl |